# Conformers (calculated, gas phase, atoms numbered as in the SMILES, hydrogens last, machine-learned potential, ±0.1 kcal/mol)

## C=C[C@@H](N/C=C\CO)c1cccs1

conformer: shape, energy above the lowest (kcal/mol)
- 1: C1-C2-C3-N4 -130°; C2-C3-N4-C5 -171°; C3-N4-C5-C6 -136°; C5-C6-C7-O8 115°; C6-C7-O8-H23 -52°, 0.00
- 2: C1-C2-C3-N4 9°; C2-C3-N4-C5 -164°; C3-N4-C5-C6 -157°; C5-C6-C7-O8 47°; C6-C7-O8-H23 -177°; hydrogen bond N4-H···O8 2.12 Å, 0.09
- 3: C1-C2-C3-N4 118°; C2-C3-N4-C5 -176°; C3-N4-C5-C6 157°; C5-C6-C7-O8 -48°; C6-C7-O8-H23 175°; hydrogen bond N4-H···O8 2.11 Å, 0.11
- 4: C1-C2-C3-N4 11°; C2-C3-N4-C5 71°; C3-N4-C5-C6 149°; C5-C6-C7-O8 -47°; C6-C7-O8-H23 -48°; hydrogen bond N4-H···O8 2.13 Å, 0.16
- 5: C1-C2-C3-N4 121°; C2-C3-N4-C5 -175°; C3-N4-C5-C6 148°; C5-C6-C7-O8 46°; C6-C7-O8-H23 49°; hydrogen bond N4-H···O8 2.24 Å, 0.24

## CC[C@@](O)(C#N)CC#N

- 1: C1-C2-C3-O4 -61°; C2-C3-O4-H15 178°; C2-C3-C7-C8 173°, 0.00
- 2: C1-C2-C3-O4 177°; C2-C3-O4-H15 48°; C2-C3-C7-C8 52°, 0.46